Computed positions (Å) and forces (kJ/mol/Å, ±0.9), distorted molecules. Atoms in the order of the SMILES, hydrogens last

# C/C(S)=C/C(=O)O

Energy above the relaxed shape: 94.7 kJ/mol

| atom | x (Å) | y (Å) | z (Å) | Fx (kJ/mol/Å) | Fy (kJ/mol/Å) | Fz (kJ/mol/Å) |
| --- | --- | --- | --- | --- | --- | --- |
| C1 | -1.326 | -1.384 | -0.935 | 552.2 | -480.5 | -18.1 |
| C2 | -0.691 | -0.257 | -0.307 | -55.3 | 201.6 | 61.1 |
| S3 | -1.939 | 0.954 | -0.223 | 13.9 | 67.8 | 30.8 |
| C4 | 0.581 | -0.140 | 0.125 | -8.7 | -36.0 | -15.9 |
| C5 | 1.167 | 1.037 | 0.756 | -8.5 | 8.5 | 0.5 |
| O6 | 0.622 | 2.094 | 1.007 | 2.8 | -4.7 | -1.4 |
| O7 | 2.465 | 0.833 | 1.057 | -0.3 | -4.9 | -1.9 |
| H8 | -1.519 | -1.337 | -1.956 | -85.9 | 65.9 | -152.8 |
| H9 | -0.363 | -2.262 | -0.982 | -238.3 | 201.2 | 5.2 |
| H10 | -1.999 | -1.948 | -0.379 | -160.5 | -28.5 | 92.5 |
| H11 | -1.179 | 1.888 | 0.376 | -11.5 | 13.5 | 1.5 |
| H12 | 1.244 | -0.983 | 0.003 | -0.2 | -5.8 | -2.7 |
| H13 | 2.775 | 1.651 | 1.465 | 0.2 | 1.8 | 1.0 |

# C#C[C@H]1N[C@H]1NC(C)=O

Energy above the relaxed shape: 110.2 kJ/mol

| atom | x (Å) | y (Å) | z (Å) | Fx (kJ/mol/Å) | Fy (kJ/mol/Å) | Fz (kJ/mol/Å) |
| --- | --- | --- | --- | --- | --- | --- |
| C1 | 2.571 | -1.398 | -0.380 | -5.9 | -1.2 | 2.6 |
| C2 | 1.526 | -1.591 | 0.190 | 4.1 | -0.1 | -2.3 |
| C3 | 0.256 | -1.801 | 0.830 | 0.0 | -8.0 | 0.1 |
| N4 | 0.009 | -1.029 | 2.075 | -2.7 | -0.2 | -0.4 |
| C5 | -0.748 | -0.698 | 0.888 | 10.3 | 21.4 | -9.4 |
| N6 | -0.455 | 0.583 | 0.356 | 86.3 | 8.0 | 122.9 |
| C7 | -1.021 | 0.995 | -0.815 | 1136.0 | 865.1 | 689.8 |
| C8 | -0.498 | 2.297 | -1.364 | 46.1 | 49.4 | 14.5 |
| O9 | -1.788 | 0.428 | -1.302 | -1275.8 | -927.7 | -823.5 |
| H10 | 3.496 | -1.240 | -0.874 | 1.9 | 0.2 | -0.6 |
| H11 | -0.133 | -2.809 | 0.783 | 1.6 | -0.9 | 1.2 |
| H12 | -0.547 | -1.576 | 2.719 | -0.9 | -3.0 | 1.7 |
| H13 | -1.790 | -0.968 | 0.804 | -0.9 | -4.1 | 4.0 |
| H14 | 0.353 | 1.052 | 0.725 | -1.9 | -8.2 | 4.5 |
| H15 | -1.341 | 2.909 | -1.670 | -2.9 | 0.8 | 0.8 |
| H16 | 0.113 | 2.844 | -0.649 | 2.8 | 8.8 | -5.9 |
| H17 | 0.099 | 2.080 | -2.248 | 1.6 | -0.3 | -0.2 |

# N[C@H](Br)C(=O)NCOC(F)(F)F

Energy above the relaxed shape: 681.2 kJ/mol

| atom | x (Å) | y (Å) | z (Å) | Fx (kJ/mol/Å) | Fy (kJ/mol/Å) | Fz (kJ/mol/Å) |
| --- | --- | --- | --- | --- | --- | --- |
| N1 | 1.141 | 3.157 | 0.623 | 481.0 | 55.9 | -1302.0 |
| C2 | 0.564 | 2.206 | -0.519 | -458.0 | 445.7 | 1657.7 |
| Br3 | -1.390 | 3.331 | -0.762 | 56.4 | -78.8 | -49.6 |
| C4 | 0.042 | 1.033 | 0.151 | 34.5 | -84.6 | 202.9 |
| O5 | 0.047 | 0.828 | 1.353 | 51.3 | 80.8 | 21.0 |
| N6 | -0.531 | 0.162 | -0.633 | -44.9 | -413.5 | -701.1 |
| C7 | -0.887 | -1.297 | -0.252 | 1255.0 | 634.9 | 1016.0 |
| O8 | 0.435 | -2.179 | -0.253 | -155.6 | 805.3 | -350.2 |
| C9 | 0.212 | -3.241 | 0.248 | -178.9 | -856.3 | 412.0 |
| F10 | -0.785 | -3.999 | -0.385 | 46.7 | 108.1 | 82.5 |
| F11 | -0.181 | -3.221 | 1.645 | 44.1 | 18.5 | -244.0 |
| F12 | 1.283 | -4.030 | 0.197 | 13.8 | 22.2 | 28.2 |
| H13 | 1.451 | 4.132 | 0.265 | -121.7 | -254.4 | 124.1 |
| H14 | 0.771 | 2.990 | 1.395 | -399.2 | -132.7 | 814.3 |
| H15 | 0.863 | 2.364 | -1.326 | 484.4 | 164.9 | -1202.8 |
| H16 | -0.383 | 0.328 | -1.824 | -64.7 | -64.5 | 456.8 |
| H17 | -1.520 | -1.385 | -0.842 | -976.1 | -366.8 | -908.8 |
| H18 | -1.040 | -1.133 | 0.826 | -68.4 | -85.0 | -57.3 |

# C=CC[C@H]1N[C@@H]1F

Energy above the relaxed shape: 681.5 kJ/mol

| atom | x (Å) | y (Å) | z (Å) | Fx (kJ/mol/Å) | Fy (kJ/mol/Å) | Fz (kJ/mol/Å) |
| --- | --- | --- | --- | --- | --- | --- |
| C1 | 1.807 | 0.689 | 0.885 | 182.9 | 134.8 | -279.4 |
| C2 | 0.734 | 1.142 | 0.181 | -122.7 | 52.9 | 1024.6 |
| C3 | 0.115 | 0.529 | -0.853 | 11.4 | 232.8 | -753.9 |
| C4 | -0.765 | -0.614 | -0.873 | -106.4 | -67.8 | 569.8 |
| N5 | -0.700 | -1.854 | -0.041 | 1201.3 | -81.2 | 74.9 |
| C6 | -1.598 | -0.988 | 0.457 | 604.2 | 381.1 | -219.6 |
| F7 | -2.560 | -1.616 | 0.088 | -1141.3 | -272.5 | -53.5 |
| H8 | 2.666 | 0.373 | 0.195 | -88.6 | -28.8 | 137.3 |
| H9 | 2.041 | 1.158 | 1.830 | 17.1 | -37.5 | 8.0 |
| H10 | -0.075 | 1.542 | 1.311 | 151.2 | -48.1 | -349.7 |
| H11 | -0.612 | 1.464 | -1.362 | 209.6 | -249.0 | 60.0 |
| H12 | 1.128 | 0.323 | -1.536 | -244.2 | 34.2 | 58.8 |
| H13 | -1.252 | -0.863 | -1.698 | -199.0 | -28.2 | -348.2 |
| H14 | 0.552 | -1.632 | 0.432 | -422.2 | -102.5 | -97.7 |
| H15 | -1.444 | -0.465 | 1.337 | -53.2 | 79.9 | 168.7 |

# [SiH3]/C=N\CCl

Energy above the relaxed shape: 37.3 kJ/mol

| atom | x (Å) | y (Å) | z (Å) | Fx (kJ/mol/Å) | Fy (kJ/mol/Å) | Fz (kJ/mol/Å) |
| --- | --- | --- | --- | --- | --- | --- |
| Si1 | 1.668 | 0.321 | -0.256 | -66.6 | 127.0 | -35.6 |
| C2 | -0.088 | 0.295 | -1.058 | -187.1 | -203.7 | 486.1 |
| N3 | -1.272 | -0.070 | -0.577 | 224.0 | 91.3 | -281.9 |
| C4 | -1.601 | -0.476 | 0.701 | -4.4 | -24.4 | 30.7 |
| Cl5 | -0.244 | -0.514 | 1.867 | 11.1 | -16.0 | 62.9 |
| H6 | 2.070 | -0.952 | 0.261 | 36.0 | -60.5 | 17.8 |
| H7 | 2.486 | 0.717 | -1.449 | -3.6 | -14.8 | 35.0 |
| H8 | 1.720 | 1.417 | 0.764 | 18.1 | -35.7 | -30.3 |
| H9 | -0.048 | 0.532 | -2.039 | -43.8 | 81.8 | -305.6 |
| H10 | -2.335 | 0.206 | 1.068 | -29.2 | 65.5 | 48.8 |
| H11 | -2.105 | -1.444 | 0.726 | 45.5 | -10.5 | -27.7 |

# CO[C@H]1C[C@@H]1/C=C\C(F)(F)F

Energy above the relaxed shape: 28.2 kJ/mol

| atom | x (Å) | y (Å) | z (Å) | Fx (kJ/mol/Å) | Fy (kJ/mol/Å) | Fz (kJ/mol/Å) |
| --- | --- | --- | --- | --- | --- | --- |
| C1 | 1.675 | 1.350 | -1.717 | 48.7 | -182.2 | 120.2 |
| O2 | 1.970 | -0.064 | -1.443 | 38.1 | 149.9 | -20.7 |
| C3 | 0.844 | -0.773 | -1.181 | -189.0 | -64.7 | -76.7 |
| C4 | 0.953 | -1.950 | -0.289 | -150.1 | 123.1 | -38.0 |
| C5 | 0.168 | -0.652 | 0.192 | 104.0 | -183.9 | -120.8 |
| C6 | -1.275 | -0.774 | 0.307 | -19.1 | 133.3 | 25.5 |
| C7 | -2.025 | 0.026 | 1.095 | -30.2 | -107.8 | -49.9 |
| C8 | -1.466 | 1.026 | 2.027 | -3.8 | 64.9 | 57.8 |
| F9 | -0.755 | 1.997 | 1.433 | 8.4 | -5.1 | -29.4 |
| F10 | -2.453 | 1.656 | 2.691 | 3.8 | -20.9 | -8.0 |
| F11 | -0.653 | 0.501 | 2.954 | 2.0 | -16.8 | 3.8 |
| H12 | 1.058 | 1.449 | -2.560 | -60.9 | -1.4 | -140.4 |
| H13 | 1.128 | 1.763 | -0.893 | -6.5 | 28.8 | 64.0 |
| H14 | 2.631 | 1.801 | -1.840 | 48.1 | 45.1 | -15.0 |
| H15 | 0.124 | -0.852 | -2.050 | 75.3 | 6.1 | 87.6 |
| H16 | 1.887 | -2.128 | 0.148 | 98.7 | -18.0 | 56.8 |
| H17 | 0.337 | -2.804 | -0.519 | 4.4 | -7.6 | 2.2 |
| H18 | 0.747 | -0.079 | 0.866 | 13.6 | 54.5 | 67.3 |
| H19 | -1.765 | -1.446 | -0.386 | -5.1 | -10.3 | 18.2 |
| H20 | -3.102 | -0.096 | 1.142 | 19.5 | 13.0 | -4.3 |